# Tautomeric equilibria (calculated, gas phase, 298.15 K, ±0.2 to 0.6 kcal/mol)

tautomer A: tautomer B | ΔH (A to B) (kcal/mol) | ΔG (A to B) (kcal/mol)
C=C(N)CO: CC(=N)CO | -6.0 | -6.4
CC(N)C=O: CC(=N)CO | 0.6 | 0.8
CC(N)=CO: CC(=N)CO | -3.3 | -3.6
CC(N)=Cc1ccccc1: CC(=N)Cc1ccccc1 | -0.2 | -0.7
C=C(N)Cc1ccccc1: CC(=N)Cc1ccccc1 | -3.8 | -4.2
CC(N)=O: CC(=N)O | 10.7 | 12.1
C=C(N)O: CC(=N)O | -12.8 | -12.8
C=C(N)S: CC(=N)S | -6.8 | -7.2
C=C(N)c1ccc(C#N)cc1: CC(=N)c1ccc(C#N)cc1 | -3.5 | -3.7
C=C(N)c1ccc(C(F)(F)F)cc1: CC(=N)c1ccc(C(F)(F)F)cc1 | -3.5 | -3.7
C=c1ccc(=C(C)N)cc1: CC(=N)c1ccc(C)cc1 | -21.4 | -21.6
C=C(N)c1ccc(C)cc1: CC(=N)c1ccc(C)cc1 | -4.0 | -4.2
C=C(N)c1ccc([N+](=O)[O-])cc1: CC(=N)c1ccc([N+](=O)[O-])cc1 | -3.4 | -3.6